**Conformers, computed (isolated molecules, atoms numbered as in the SMILES, hydrogens last, machine-learned potential, ±0.004 eV)**

C=C[C@H](N/C=C\[C@@H]1CO1)C(=O)OC:

| conformer | shape | relative energy (eV) |
| --- | --- | --- |
| 1 | C1-C2-C3-N4 -120°; C2-C3-N4-C5 71°; C3-N4-C5-C6 160°; C5-C6-C7-C8 50°; C2-C3-C10-O11 126°; hydrogen bond N4-H···O9 2.10 Å | 0.000 |
| 2 | C1-C2-C3-N4 3°; C2-C3-N4-C5 104°; C3-N4-C5-C6 -23°; C5-C6-C7-C8 161°; C2-C3-C10-O11 118°; hydrogen bond N4-H···O11 2.15 Å | 0.014 |
| 3 | C1-C2-C3-N4 -16°; C2-C3-N4-C5 -68°; C3-N4-C5-C6 -146°; C5-C6-C7-C8 63°; C2-C3-C10-O11 145°; hydrogen bond N4-H···O9 2.01 Å | 0.025 |
| 4 | C1-C2-C3-N4 -118°; C2-C3-N4-C5 64°; C3-N4-C5-C6 154°; C5-C6-C7-C8 53°; C2-C3-C10-O11 -18°; hydrogen bond N4-H···O9 2.05 Å | 0.040 |
| 5 | C1-C2-C3-N4 6°; C2-C3-N4-C5 85°; C3-N4-C5-C6 155°; C5-C6-C7-C8 -62°; C2-C3-C10-O11 129° | 0.051 |

CN[C@]1(N(C)C)[C@H]2CCO[C@H](C)[C@H]2[C@@H](S)[C@H]1OC:

| conformer | shape | relative energy (eV) |
| --- | --- | --- |
| 1 | C1-N2-C3-N4 81°; N2-C3-N4-C5 -65°; C13-C14-S15-H40 56°; C14-C16-O17-C18 -98°; C3 on C7 equatorial; C12 on C11 axial; C14 on C13 axial | 0.000 |
| 2 | C1-N2-C3-N4 84°; N2-C3-N4-C5 63°; C13-C14-S15-H40 74°; C14-C16-O17-C18 -104° | 0.030 |
| 3 | C1-N2-C3-N4 -99°; N2-C3-N4-C5 -58°; C13-C14-S15-H40 56°; C14-C16-O17-C18 -100°; C3 on C7 equatorial; C12 on C11 axial; C14 on C13 axial | 0.083 |
| 4 | C1-N2-C3-N4 -93°; N2-C3-N4-C5 -58°; C13-C14-S15-H40 -90°; C14-C16-O17-C18 -114° | 0.124 |
| 5 | C1-N2-C3-N4 65°; N2-C3-N4-C5 -81°; C13-C14-S15-H40 -82°; C14-C16-O17-C18 -150°; C3 on C7 equatorial; C12 on C11 axial; C14 on C13 axial | 0.184 |

CN[C@]1(N(C)C)[C@H]2CCO[C@@H](C)[C@H]2[C@@H](S)[C@@H]1OC:

| conformer | shape | relative energy (eV) |
| --- | --- | --- |
| 1 | C1-N2-C3-N4 102°; N2-C3-N4-C5 -58°; C13-C14-S15-H40 17°; C14-C16-O17-C18 73°; C3 on C7 equatorial; C12 on C11 equatorial; C14 on C13 axial; hydrogen bond N2-H···O17 2.07 Å | 0.000 |
| 2 | C1-N2-C3-N4 -51°; N2-C3-N4-C5 83°; C13-C14-S15-H40 19°; C14-C16-O17-C18 72°; C3 on C7 equatorial; C12 on C11 equatorial; C14 on C13 axial | 0.144 |
| 3 | C1-N2-C3-N4 68°; N2-C3-N4-C5 -68°; C13-C14-S15-H40 29°; C14-C16-O17-C18 -16°; C3 on C7 equatorial; C12 on C11 equatorial; C14 on C13 axial | 0.218 |
| 4 | C1-N2-C3-N4 -42°; N2-C3-N4-C5 -69°; C13-C14-S15-H40 21°; C14-C16-O17-C18 70°; C3 on C7 equatorial; C12 on C11 equatorial; C14 on C13 axial | 0.219 |
| 5 | C1-N2-C3-N4 -64°; N2-C3-N4-C5 -41°; C13-C14-S15-H40 65°; C14-C16-O17-C18 85°; C3 on C7 equatorial; C12 on C11 equatorial; C14 on C13 axial | 0.278 |

CN[C@]1(N(C)C)[C@H]2CCO[C@@H](C)[C@@H]2[C@@H](S)[C@@H]1OC:

| conformer | shape | relative energy (eV) |
| --- | --- | --- |
| 1 | C1-N2-C3-N4 73°; N2-C3-N4-C5 51°; C13-C14-S15-H40 173°; C14-C16-O17-C18 155°; C3 on C7 equatorial; C12 on C11 equatorial; C14 on C13 equatorial | 0.000 |
| 2 | C1-N2-C3-N4 73°; N2-C3-N4-C5 51°; C13-C14-S15-H40 47°; C14-C16-O17-C18 151°; C3 on C7 equatorial; C12 on C11 equatorial; C14 on C13 equatorial | 0.046 |
| 3 | C1-N2-C3-N4 73°; N2-C3-N4-C5 51°; C13-C14-S15-H40 -73°; C14-C16-O17-C18 150°; C3 on C7 equatorial; C12 on C11 equatorial; C14 on C13 equatorial | 0.077 |
| 4 | C1-N2-C3-N4 153°; N2-C3-N4-C5 -51°; C13-C14-S15-H40 52°; C14-C16-O17-C18 80°; C3 on C7 equatorial; C12 on C11 equatorial; C14 on C13 equatorial | 0.130 |
| 5 | C1-N2-C3-N4 54°; N2-C3-N4-C5 -179°; C13-C14-S15-H40 158°; C14-C16-O17-C18 -38° | 0.254 |

COC(=O)OC(=O)c1snc2nnc([N+](=O)[O-])c(F)c12:

| conformer | shape | relative energy (eV) |
| --- | --- | --- |
| 1 | C1-O2-C3-O4 -4°; O2-C3-O5-C6 -80°; C3-O5-C6-O7 -1°; O5-C6-C8-S9 -2°; N13-C14-N15-O16 -130° | 0.000 |
| 2 | C1-O2-C3-O4 4°; O2-C3-O5-C6 176°; C3-O5-C6-O7 133°; O5-C6-C8-S9 165°; N13-C14-N15-O16 45° | 0.000 |
| 3 | C1-O2-C3-O4 -3°; O2-C3-O5-C6 -84°; C3-O5-C6-O7 0°; O5-C6-C8-S9 176°; N13-C14-N15-O16 -53° | 0.010 |
| 4 | C1-O2-C3-O4 -3°; O2-C3-O5-C6 -83°; C3-O5-C6-O7 -2°; O5-C6-C8-S9 172°; N13-C14-N15-O16 -130° | 0.012 |

CS(=O)(=O)COC(=O)c1cccc(CN)c1:

| conformer | shape | relative energy (eV) |
| --- | --- | --- |
| 1 | C1-S2-C5-O6 -67°; S2-C5-O6-C7 97°; C5-O6-C7-O8 0°; O6-C7-C9-C10 -178°; C12-C13-C14-N15 -42° | 0.000 |
| 2 | C1-S2-C5-O6 66°; S2-C5-O6-C7 -98°; C5-O6-C7-O8 -1°; O6-C7-C9-C10 -5°; C12-C13-C14-N15 -41° | 0.004 |
| 3 | C1-S2-C5-O6 67°; S2-C5-O6-C7 -97°; C5-O6-C7-O8 1°; O6-C7-C9-C10 178°; C12-C13-C14-N15 -143° | 0.017 |